Reaction thermochemistry, computed (isolated molecules, 298.15 K, from a machine-learned potential, ±0.03 eV)

reaction: type | reaction enthalpy (eV)
- C=C(C)C1C=CCCC1N(C)C + water, O → CC(CO)C1C=CCCC1N(C)C: addition of water to the C=C bond | -0.272
- C=C(C)C1C=CCCC1N(C)C + chlorine, ClCl → C=C(C)C1C=CCCC1N(C)CCl + hydrogen chloride, Cl: chlorination of a saturated carbon | -1.465
- O=Cc1cc2ccc(S)cc2o1 + methane, C → formaldehyde, C=O + Cc1cc2ccc(S)cc2o1: exchange of groups with methane | 0.369
- O=Cc1cc2ccc(S)cc2o1 + hydrogen, [H][H] → OCc1cc2ccc(S)cc2o1: hydrogenation of the C=O bond | -0.707